Calculated geometry and vibrations of [N-]=[N+]=CCCF, C3H5FN2 (isolated molecules, Å, at the energy minimum)

Frequencies (harmonic, cm-1): 44, 108, 243, 250, 382, 452, 534, 602, 787, 965, 1055, 1083, 1136, 1202, 1246, 1308, 1325, 1424, 1439, 1488, 1524, 2126, 3056, 3063, 3101, 3126, 3243
Zero-point energy: 51.9 kcal/mol
Entropy at 298.15 K (vibrations below 60 cm^-1 counted as 60): 339.1 J/(mol K)
Rotational constants (GHz): 12.561, 1.503, 1.436

11
[N-]=[N+]=CCCF C3H5FN2
C 0.1570 1.1777 0.1409
H -1.2584 -0.1677 -0.7227
H 0.5773 1.6635 1.0044
C -0.6565 -0.0803 0.1815
H 0.8752 -1.4198 -0.5480
N 0.7066 2.1686 -2.0171
F -0.5725 -2.4417 0.4014
C 0.2221 -1.3081 0.3169
H -1.3447 -0.0420 1.0254
N 0.4646 1.7080 -1.0028
H 0.8294 -1.2583 1.2200